Reaction energies (calculated, gas phase, 298.15 K, ±2 kJ/mol)

reaction	type	heat of reaction (kJ/mol)	Gibbs energy of reaction (kJ/mol)
OB(O)CPS + chlorine, ClCl -> OB(O)C(Cl)PS + hydrogen chloride, Cl	chlorination of a saturated carbon	-112.4	-110.7
OCCCP + chlorine, ClCl -> OCC(Cl)CP + hydrogen chloride, Cl	chlorination of a saturated carbon	-132.3	-128.4
OCCCP + methane, C -> CCCP + methanol, CO	exchange of groups with methane	23.5	15.8
OCCP + methane, C -> ethanol, CCO + methylphosphine, CP	exchange of groups with methane	9.7	2.1
OCCP + methane, C -> CCP + methanol, CO	exchange of groups with methane	24.8	17.4
OCCPC1CCC1 + hydrogen, [H][H] -> CCCCPCCO	opening of the four-membered ring with hydrogen	-141.0	-110.9
OCCPC1CCC1 + methane, C -> ethanol, CCO + CPC1CCC1	exchange of groups with methane	10.3	0.7
OCCPOC(F)(F)F -> C=CPOC(F)(F)F + water, O	loss of water	44.5	-3.3
OCCPOC(F)(F)F + methane, C -> ethanol, CCO + CPOC(F)(F)F	exchange of groups with methane	7.6	-3.3
OCP -> O=CP + hydrogen, [H][H]	loss of hydrogen from the alcohol	78.0	41.8
OCP + chlorine, ClCl -> OC(P)Cl + hydrogen chloride, Cl	chlorination of a saturated carbon	-132.3	-129.8